Conformers, calculated (isolated molecules, atoms numbered as in the SMILES, hydrogens last, machine-learned potential, ±0.1 kcal/mol)

**CS(=O)(=O)c1cc(C(=O)O)nc(N)n1**

conformer	shape	ΔE (kcal/mol)
1	C1-S2-C5-C6 135°; C6-C7-C8-O9 -1°; C7-C8-O10-H19 0°; N11-C12-N13-H20 166°; hydrogen bond O10-H···N11 2.01 Å	0.00
2	C1-S2-C5-C6 134°; C6-C7-C8-O9 0°; C7-C8-O10-H19 -180°; N11-C12-N13-H20 165°	2.12
3	C1-S2-C5-C6 136°; C6-C7-C8-O9 179°; C7-C8-O10-H19 180°; N11-C12-N13-H20 166°	2.74

**CS(=O)(=O)c1cc(C(=O)c2ncccc2C(N)=O)cnn1**

conformer	shape	ΔE (kcal/mol)
1	C1-S2-C5-C6 -143°; C6-C7-C8-O9 163°; C7-C8-C10-N11 -47°; C14-C15-C16-N17 -149°; C15-C16-N17-H29 179°; hydrogen bond N17-H···O9 1.90 Å	0.00
2	C1-S2-C5-C6 -143°; C6-C7-C8-O9 -165°; C7-C8-C10-N11 49°; C14-C15-C16-N17 151°; C15-C16-N17-H29 0°; hydrogen bond N17-H···O9 1.90 Å	0.03
3	C1-S2-C5-C6 -147°; C6-C7-C8-O9 -18°; C7-C8-C10-N11 -46°; C14-C15-C16-N17 -150°; C15-C16-N17-H29 179°; hydrogen bond N17-H···O9 1.90 Å	0.35
4	C1-S2-C5-C6 -138°; C6-C7-C8-O9 166°; C7-C8-C10-N11 -51°; C14-C15-C16-N17 -47°; C15-C16-N17-H29 -173°	0.73

**CS(=O)(=O)c1cc(/C=N/[C@H]2CC[C@H]3CC[C@H]32)c2c(c1)SCN2**

conformer	shape	ΔE (kcal/mol)
1	C1-S2-C5-C6 -94°; C6-C7-C8-N9 -179°; C8-N9-C10-C11 117°; hydrogen bond N22-H···N9 2.02 Å	0.00
2	C1-S2-C5-C6 93°; C6-C7-C8-N9 178°; C8-N9-C10-C11 120°; hydrogen bond N22-H···N9 2.02 Å	0.06
3	C1-S2-C5-C6 -94°; C6-C7-C8-N9 177°; C8-N9-C10-C11 120°; hydrogen bond N22-H···N9 2.02 Å	0.20

**CS(=O)(=O)c1cc(/C=N/[C@H]2CC[C@H]3CC[C@@H]32)c2c(c1)SCN2**

conformer	shape	ΔE (kcal/mol)
1	C1-S2-C5-C6 -93°; C6-C7-C8-N9 -178°; C8-N9-C10-C11 119°; hydrogen bond N22-H···N9 2.03 Å	0.00
2	C1-S2-C5-C6 92°; C6-C7-C8-N9 178°; C8-N9-C10-C11 121°; hydrogen bond N22-H···N9 2.03 Å	0.02
3	C1-S2-C5-C6 92°; C6-C7-C8-N9 -178°; C8-N9-C10-C11 120°; hydrogen bond N22-H···N9 2.03 Å	0.13
4	C1-S2-C5-C6 -92°; C6-C7-C8-N9 177°; C8-N9-C10-C11 122°; hydrogen bond N22-H···N9 2.03 Å	0.16

**CS(=O)(=O)c1cc(/C=N\c2cnoc2)nn1CO**

conformer	shape	ΔE (kcal/mol)
1	C1-S2-C5-C6 -82°; C6-C7-C8-N9 22°; C8-N9-C10-C11 58°; N15-N16-C17-O18 124°; N16-C17-O18-H28 88°; hydrogen bond O18-H···O3 2.01 Å	0.00
2	C1-S2-C5-C6 -91°; C6-C7-C8-N9 16°; C8-N9-C10-C11 67°; N15-N16-C17-O18 -100°; N16-C17-O18-H28 -76°; hydrogen bond O18-H···O3 2.01 Å	0.14
3	C1-S2-C5-C6 -92°; C6-C7-C8-N9 8°; C8-N9-C10-C11 -95°; N15-N16-C17-O18 -99°; N16-C17-O18-H28 -76°; hydrogen bond O18-H···O4 2.01 Å	0.56
4	C1-S2-C5-C6 13°; C6-C7-C8-N9 -3°; C8-N9-C10-C11 87°; N15-N16-C17-O18 -97°; N16-C17-O18-H28 -74°; hydrogen bond O18-H···O4 2.03 Å	0.95
5	C1-S2-C5-C6 -89°; C6-C7-C8-N9 176°; C8-N9-C10-C11 48°; N15-N16-C17-O18 129°; N16-C17-O18-H28 88°; hydrogen bond O18-H···O3 2.02 Å	1.96

**CS(=O)(=O)c1cc(C=O)c2c(c1)O[C@H](/C=N/O)CC2**

conformer	shape	ΔE (kcal/mol)
1	C1-S2-C5-C6 -92°; C6-C7-C8-O9 -175°; O13-C14-C15-N16 125°; C15-N16-O17-H28 179°	0.00
2	C1-S2-C5-C6 -93°; C6-C7-C8-O9 -175°; O13-C14-C15-N16 -136°; C15-N16-O17-H28 -179°	0.31
3	C1-S2-C5-C6 -91°; C6-C7-C8-O9 175°; O13-C14-C15-N16 -143°; C15-N16-O17-H28 -179°	0.42
4	C1-S2-C5-C6 89°; C6-C7-C8-O9 -172°; O13-C14-C15-N16 -135°; C15-N16-O17-H28 -178°	0.46
5	C1-S2-C5-C6 -92°; C6-C7-C8-O9 173°; O13-C14-C15-N16 122°; C15-N16-O17-H28 179°	0.82